Geometry of CS(=O)(=O)[C@H]1C[C@@H](N)CCC1=O, C7H13NO3S (calculated, isolated molecules, Å, at the energy minimum):

25
C7H13NO3S
C 2.73 0.87 1.97
S 1.29 -0.14 1.97
O 0.31 0.43 2.84
O 1.72 -1.50 2.16
C 0.65 -0.08 0.29
C -0.60 -0.97 0.24
C -1.22 -1.00 -1.16
N -2.41 -1.84 -1.25
C -1.57 0.41 -1.60
C -0.34 1.32 -1.58
C 0.35 1.31 -0.24
O 0.66 2.33 0.34
H 3.17 0.73 2.96
H 3.42 0.52 1.21
H 2.44 1.90 1.80
H 1.43 -0.52 -0.34
H -0.33 -1.98 0.56
H -1.33 -0.59 0.95
H -0.49 -1.41 -1.86
H -2.20 -2.79 -0.98
H -3.12 -1.51 -0.60
H -2.01 0.38 -2.59
H -2.33 0.82 -0.92
H -0.59 2.35 -1.83
H 0.38 0.96 -2.32

Rotational constants (GHz): 1.373, 0.615, 0.481